Computed bond dissociation enthalpies (isolated molecules, 298.15 K, some bonds left out, from a machine-learned potential, ±2 kJ/mol)

COC(=O)c1cccc(OCN(C)C)c1

bond: radicals formed | bond dissociation enthalpy (kJ/mol)
C-O: methyl radical, [CH3] + CN(C)COc1cccc(C([O])=O)c1 | 366
C-O: methoxy radical, C[O] + CN(C)COc1cccc([C]=O)c1 | 420
C-C: CO[C]=O + CN(C)COc1c[c]ccc1 | 452
C-O: COC(=O)c1c[c]ccc1 + CN(C)C[O] | 427
C-O: COC(=O)c1cccc([O])c1 + [CH2]N(C)C | 270
C-N: [CH2]Oc1cccc(C(=O)OC)c1 + C[N]C | 345
C-N: C[N]COc1cccc(C(=O)OC)c1 + methyl radical, [CH3] | 344
C-H: [CH2]OC(=O)c1cccc(OCN(C)C)c1 + hydrogen atom, [H] | 415
C-H: COC(=O)c1[c]ccc(OCN(C)C)c1 + hydrogen atom, [H] | 480
C-H: COC(=O)c1c[c]cc(OCN(C)C)c1 + hydrogen atom, [H] | 472
C-H: COC(=O)c1cc[c]c(OCN(C)C)c1 + hydrogen atom, [H] | 472
C-H: COC(=O)c1cccc(O[CH]N(C)C)c1 + hydrogen atom, [H] | 395
C-H: [CH2]N(C)COc1cccc(C(=O)OC)c1 + hydrogen atom, [H] | 393
C-H: COC(=O)c1[c]c(OCN(C)C)ccc1 + hydrogen atom, [H] | 475

NCc1ccc(N)o1

C-N: amino radical, [NH2] + [CH2]c1ccc(N)o1 | 286
C-C: [CH2]N + Nc1cc[c]o1 | 441
C-N: NCc1cc[c]o1 + amino radical, [NH2] | 463
N-H: [NH]Cc1ccc(N)o1 + hydrogen atom, [H] | 424
C-H: N[CH]c1ccc(N)o1 + hydrogen atom, [H] | 332
C-H: NCc1[c]cc(N)o1 + hydrogen atom, [H] | 500
C-H: NCc1c[c]c(N)o1 + hydrogen atom, [H] | 503
N-H: [NH]c1ccc(CN)o1 + hydrogen atom, [H] | 325

Cc1nc(N)co1

C-C: methyl radical, [CH3] + Nc1co[c]n1 | 475
C-N: Cc1n[c]co1 + amino radical, [NH2] | 460
C-H: [CH2]c1nc(N)co1 + hydrogen atom, [H] | 370
N-H: Cc1nc([NH])co1 + hydrogen atom, [H] | 362
C-H: Cc1nc(N)[c]o1 + hydrogen atom, [H] | 485

COC(=O)CC(=O)Nc1cccc(OC)c1

C-O: methyl radical, [CH3] + COc1cccc(NC(=O)CC([O])=O)c1 | 379
C-O: methoxy radical, C[O] + COc1cccc(NC(=O)C[C]=O)c1 | 427
C-C: CO[C]=O + [CH2]C(=O)Nc1cccc(OC)c1 | 379
C-C: [CH2]C(=O)OC + COc1cccc(N[C]=O)c1 | 354
C-N: COC(=O)C[C]=O + COc1cccc([NH])c1 | 364
C-N: COC(=O)CC([NH])=O + COc1c[c]ccc1 | 475
C-O: COC(=O)CC(=O)Nc1c[c]ccc1 + methoxy radical, C[O] | 428
C-O: COC(=O)CC(=O)Nc1cccc([O])c1 + methyl radical, [CH3] | 275
C-H: [CH2]OC(=O)CC(=O)Nc1cccc(OC)c1 + hydrogen atom, [H] | 419
C-H: COC(=O)[CH]C(=O)Nc1cccc(OC)c1 + hydrogen atom, [H] | 385
N-H: COC(=O)CC(=O)[N]c1cccc(OC)c1 + hydrogen atom, [H] | 408
C-H: COC(=O)CC(=O)Nc1[c]ccc(OC)c1 + hydrogen atom, [H] | 479
C-H: COC(=O)CC(=O)Nc1c[c]cc(OC)c1 + hydrogen atom, [H] | 472
C-H: COC(=O)CC(=O)Nc1cc[c]c(OC)c1 + hydrogen atom, [H] | 477
C-H: [CH2]Oc1cccc(NC(=O)CC(=O)OC)c1 + hydrogen atom, [H] | 412
C-H: COC(=O)CC(=O)Nc1[c]c(OC)ccc1 + hydrogen atom, [H] | 471

CCC1CCC(N)C(S(C)(=O)=O)C1

C-C: methyl radical, [CH3] + [CH2]C1CCC(N)C(S(C)(=O)=O)C1 | 376
C-C: ethyl radical, [CH2]C + CS(=O)(=O)C1C[CH]CCC1N | 369
C-N: CCC1CC[CH]C(S(C)(=O)=O)C1 + amino radical, [NH2] | 361
C-S: CCC1C[CH]C(N)CC1 + C[S](=O)=O | 307
C-S: CCC1CCC(N)C([S](=O)=O)C1 + methyl radical, [CH3] | 297
C-H: [CH2]CC1CCC(N)C(S(C)(=O)=O)C1 + hydrogen atom, [H] | 424
C-H: C[CH]C1CCC(N)C(S(C)(=O)=O)C1 + hydrogen atom, [H] | 414
C-H: CC[C]1CCC(N)C(S(C)(=O)=O)C1 + hydrogen atom, [H] | 409
C-H: CCC1[CH]CC(N)C(S(C)(=O)=O)C1 + hydrogen atom, [H] | 416
C-H: CCC1C[CH]C(N)C(S(C)(=O)=O)C1 + hydrogen atom, [H] | 418
N-H: CCC1CCC([NH])C(S(C)(=O)=O)C1 + hydrogen atom, [H] | 421
C-H: CCC1CCC(N)[C](S(C)(=O)=O)C1 + hydrogen atom, [H] | 406
C-H: [CH2]S(=O)(=O)C1CC(CC)CCC1N + hydrogen atom, [H] | 436
C-H: CCC1[CH]C(S(C)(=O)=O)C(N)CC1 + hydrogen atom, [H] | 418

CN1CCOC(C(C)(C)C)C1

C-N: methyl radical, [CH3] + CC(C)(C)C1C[N]CCO1 | 335
C-C: CN1C[CH]OCC1 + tert-butyl radical, C[C](C)C | 357
C-C: C[C](C)C1CN(C)CCO1 + methyl radical, [CH3] | 365
C-H: [CH2]N1CCOC(C(C)(C)C)C1 + hydrogen atom, [H] | 389
C-H: CN1[CH]COC(C(C)(C)C)C1 + hydrogen atom, [H] | 389
C-H: CN1C[CH]OC(C(C)(C)C)C1 + hydrogen atom, [H] | 417
C-H: CN1CCO[C](C(C)(C)C)C1 + hydrogen atom, [H] | 401
C-H: [CH2]C(C)(C)C1CN(C)CCO1 + hydrogen atom, [H] | 426
C-H: CN1[CH]C(C(C)(C)C)OCC1 + hydrogen atom, [H] | 387

COCC(C)C(C)(C)C

C-O: methyl radical, [CH3] + CC(C[O])C(C)(C)C | 349
C-O: methoxy radical, C[O] + [CH2]C(C)C(C)(C)C | 356
C-C: [CH2]OC + C[CH]C(C)(C)C | 349
C-C: COC[CH]C(C)(C)C + methyl radical, [CH3] | 365
C-C: C[CH]COC + tert-butyl radical, C[C](C)C | 348
C-C: COCC(C)[C](C)C + methyl radical, [CH3] | 355
C-H: [CH2]OCC(C)C(C)(C)C + hydrogen atom, [H] | 402
C-H: CO[CH]C(C)C(C)(C)C + hydrogen atom, [H] | 396
C-H: COC[C](C)C(C)(C)C + hydrogen atom, [H] | 405
C-H: [CH2]C(COC)C(C)(C)C + hydrogen atom, [H] | 424
C-H: [CH2]C(C)(C)C(C)COC + hydrogen atom, [H] | 424

CN(C)c1ccnnn1

C-N: methyl radical, [CH3] + C[N]c1ccnnn1 | 333
C-N: C[N]C + [c]1ccnnn1 | 416
C-H: [CH2]N(C)c1ccnnn1 + hydrogen atom, [H] | 384
C-H: CN(C)c1[c]cnnn1 + hydrogen atom, [H] | 455
C-H: CN(C)c1c[c]nnn1 + hydrogen atom, [H] | 451